Isomers (calculated, gas phase, 298.15 K, from a machine-learned potential, ±0.011 eV)

**C13H16O**

isomer	enthalpy above the lowest of these (eV)
C=CC[C@@H]1CC[C@H]1Oc1ccccc1	0.000
C=CC[C@@H]1CC[C@@H]1Oc1ccccc1	0.013

**C14H24O2**

isomer	enthalpy above the lowest of these (eV)
C=C[C@@]1(C(C)(C)C)CCCC[C@H]1C(=O)OC	0.000
C=C[C@@]1(C(C)(C)C)CCCC[C@@H]1C(=O)OC	0.093

**C12H11ClN4O2**

isomer	enthalpy above the lowest of these (eV)
N#C[C@@H]1CN(C#Cc2[nH]cnc2Cl)CC[C@H]1C(=O)O	0.000
N#C[C@@H]1CN(C#Cc2[nH]cnc2Cl)CC[C@@H]1C(=O)O	0.141

**C4H7NOS2**

isomer	enthalpy above the lowest of these (eV)
CSCC(=O)/N=C/S	0.000
CSCC(=O)/N=C\S	0.004